Conformers, computed (isolated molecules, atoms numbered as in the SMILES, hydrogens last, from a machine-learned potential, ±0.4 kJ/mol)

COc1ccc(CN(C)/C=C/C(C)=O)cc1:

conformer	shape	relative energy (kJ/mol)
1	C1-O2-C3-C4 1°; C5-C6-C7-N8 119°; C6-C7-N8-C9 -62°; C7-N8-C10-C11 -161°; C10-C11-C12-C13 -179°	0.0
2	C1-O2-C3-C4 179°; C5-C6-C7-N8 52°; C6-C7-N8-C9 61°; C7-N8-C10-C11 165°; C10-C11-C12-C13 179°	0.0
3	C1-O2-C3-C4 -1°; C5-C6-C7-N8 -52°; C6-C7-N8-C9 -63°; C7-N8-C10-C11 -163°; C10-C11-C12-C13 180°	0.1
4	C1-O2-C3-C4 179°; C5-C6-C7-N8 -50°; C6-C7-N8-C9 -60°; C7-N8-C10-C11 -161°; C10-C11-C12-C13 1°	3.9

CC(C)(C)/N=C\C=C/[SiH3]:

conformer	shape	relative energy (kJ/mol)
1	C1-C2-N5-C6 62°; N5-C6-C7-C8 -178°	0.0
2	C1-C2-N5-C6 -64°; N5-C6-C7-C8 -178°	0.6

CC(=O)Nc1cncs1:

conformer	shape	relative energy (kJ/mol)
1	C1-C2-N4-C5 178°; C2-N4-C5-C6 -179°	0.0
2	C1-C2-N4-C5 178°; C2-N4-C5-C6 1°	7.5
3	C1-C2-N4-C5 0°; C2-N4-C5-C6 -180°	18.8
4	C1-C2-N4-C5 -1°; C2-N4-C5-C6 0°	19.9

15
CC(=O)Nc1cncs1 conformer 1, 0.0 kJ/mol
C -2.591 1.215 -0.085
C -1.527 0.165 -0.265
O -1.752 -0.951 -0.692
N -0.269 0.546 0.116
C 0.853 -0.277 0.068
C 2.115 0.066 0.464
N 3.065 -0.909 0.308
C 2.523 -1.977 -0.201
S 0.832 -1.891 -0.528
H -2.966 1.172 0.937
H -3.409 0.997 -0.763
H -2.214 2.218 -0.273
H -0.128 1.482 0.453
H 2.393 1.024 0.876
H 3.074 -2.879 -0.416

15
CC(=O)Nc1cncs1 conformer 2, 7.5 kJ/mol
C 0.481 2.333 -1.559
C 0.666 1.235 -0.543
O 1.660 1.137 0.145
N -0.372 0.339 -0.472
C -0.406 -0.772 0.370
C 0.505 -1.221 1.285
N 0.133 -2.367 1.951
C -1.028 -2.782 1.558
S -1.779 -1.816 0.336
H -0.549 2.444 -1.889
H 0.826 3.266 -1.123
H 1.107 2.113 -2.423
H -1.163 0.494 -1.070
H 1.444 -0.746 1.496
H -1.525 -3.660 1.938

15
CC(=O)Nc1cncs1 conformer 3, 18.8 kJ/mol
C 0.863 -0.210 2.120
C -0.610 -0.291 1.839
O -1.435 -0.471 2.712
N -1.043 -0.155 0.536
C -0.381 0.058 -0.668
C -1.007 0.168 -1.879
N -0.191 0.375 -2.961
C 1.049 0.423 -2.588
S 1.323 0.221 -0.893
H 1.406 -0.990 1.588
H 1.267 0.755 1.816
H 0.998 -0.338 3.188
H -2.046 -0.225 0.464
H -2.075 0.103 -2.019
H 1.882 0.577 -3.256

15
CC(=O)Nc1cncs1 conformer 4, 19.9 kJ/mol
C 1.673 1.378 0.237
C 1.438 0.327 1.281
O 2.137 0.206 2.265
N 0.379 -0.544 1.108
C -0.582 -0.639 0.106
C -0.812 0.073 -1.041
N -1.895 -0.340 -1.783
C -2.486 -1.346 -1.224
S -1.775 -1.880 0.256
H 2.535 1.959 0.542
H 0.805 2.029 0.145
H 1.861 0.920 -0.733
H 0.315 -1.205 1.865
H -0.235 0.904 -1.401
H -3.357 -1.840 -1.622

COc1cc(C(C)=O)[nH]n1:

conformer	shape	relative energy (kJ/mol)
1	C1-O2-C3-C4 -180°; C4-C5-C6-C7 0°	0.0
2	C1-O2-C3-C4 -1°; C4-C5-C6-C7 0°	10.9
3	C1-O2-C3-C4 -180°; C4-C5-C6-C7 180°	14.3
4	C1-O2-C3-C4 1°; C4-C5-C6-C7 -180°	22.5

18
COc1cc(C(C)=O)[nH]n1 conformer 1, 0.0 kJ/mol
C -0.211 3.524 -0.606
O 0.413 2.512 0.178
C 0.028 1.261 -0.110
C 0.506 0.109 0.542
C -0.166 -0.924 -0.083
C -0.155 -2.385 0.092
C 0.757 -2.949 1.143
O -0.870 -3.081 -0.606
N -0.961 -0.362 -1.017
N -0.861 0.978 -1.056
H 0.016 3.386 -1.662
H 0.197 4.464 -0.250
H -1.291 3.502 -0.471
H 1.224 0.055 1.339
H 0.666 -4.030 1.154
H 0.494 -2.543 2.120
H 1.787 -2.663 0.935
H -1.573 -0.854 -1.642

18
COc1cc(C(C)=O)[nH]n1 conformer 2, 10.9 kJ/mol
C 0.415 -0.375 -3.121
O 1.495 0.099 -2.337
C 1.217 0.217 -1.029
C 0.017 -0.046 -0.338
C 0.325 0.256 0.980
C -0.446 0.215 2.231
C -1.877 -0.233 2.145
O 0.083 0.541 3.278
N 1.610 0.656 0.990
N 2.183 0.643 -0.220
H -0.435 0.307 -3.066
H 0.106 -1.370 -2.796
H 0.778 -0.422 -4.141
H -0.921 -0.398 -0.723
H -2.433 0.426 1.480
H -1.928 -1.240 1.731
H -2.319 -0.218 3.136
H 2.128 0.943 1.801

18
COc1cc(C(C)=O)[nH]n1 conformer 3, 14.3 kJ/mol
C 0.531 2.201 -2.804
O 0.156 0.839 -2.619
C 0.082 0.443 -1.342
C -0.263 -0.855 -0.929
C -0.209 -0.792 0.448
C -0.466 -1.839 1.453
C -0.321 -1.460 2.905
O -0.780 -2.958 1.105
N 0.148 0.479 0.764
N 0.332 1.257 -0.321
H 0.552 2.355 -3.877
H 1.512 2.390 -2.372
H -0.195 2.865 -2.339
H -0.512 -1.709 -1.530
H 0.698 -1.129 3.110
H -0.551 -2.322 3.522
H -0.998 -0.643 3.155
H 0.284 0.878 1.673

18
COc1cc(C(C)=O)[nH]n1 conformer 4, 22.5 kJ/mol
C -2.357 2.510 0.262
O -1.823 1.731 1.319
C -0.918 0.821 0.928
C -0.423 0.543 -0.359
C 0.481 -0.485 -0.155
C 1.320 -1.207 -1.124
C 2.215 -2.300 -0.595
O 1.279 -0.920 -2.303
N 0.469 -0.742 1.175
N -0.377 0.041 1.861
H -1.571 3.077 -0.239
H -2.870 1.879 -0.466
H -3.066 3.193 0.717
H -0.661 0.995 -1.303
H 2.915 -1.899 0.139
H 2.767 -2.734 -1.422
H 1.621 -3.075 -0.109
H 1.001 -1.429 1.676